# Computed conformers of COCSC#CCC(=O)[C@]1(P(C)C)C[C@@]2(C(C)=O)CCC[C@H]2[C@H]1N (isolated molecules, atoms numbered as in the SMILES, hydrogens last, from a machine-learned potential, ±0.4 kJ/mol)

conformer: shape | energy above the lowest (kJ/mol)
- 1: C1-O2-C3-S4 -68°; O2-C3-S4-C5 93°; C6-C7-C8-O9 56°; C7-C8-C10-P11 85°; C8-C10-P11-C12 35° | 0.00
- 2: C1-O2-C3-S4 -70°; O2-C3-S4-C5 -72°; C6-C7-C8-O9 87°; C7-C8-C10-P11 -68°; C8-C10-P11-C12 -48° | 0.18
- 3: C1-O2-C3-S4 68°; O2-C3-S4-C5 68°; C6-C7-C8-O9 -29°; C7-C8-C10-P11 -96°; C8-C10-P11-C12 34° | 0.23
- 4: C1-O2-C3-S4 -177°; O2-C3-S4-C5 -172°; C6-C7-C8-O9 -30°; C7-C8-C10-P11 -96°; C8-C10-P11-C12 34° | 15.38
- 5: C1-O2-C3-S4 -180°; O2-C3-S4-C5 -174°; C6-C7-C8-O9 -145°; C7-C8-C10-P11 -86°; C8-C10-P11-C12 -52° | 15.75